## Proton affinities of C#Cc1cccc(NC(=O)CC(C)=O)c1 (calculated, isolated molecules, 298.15 K, from a machine-learned potential, ±0.6 kcal/mol)

ion formed	atom	proton affinity (kcal/mol)
C#Cc1cccc(NC(=[OH+])CC(C)=O)c1	O	215.5